**Enthalpies of isomers, computed (gas phase, 298.15 K, from a machine-learned potential, ±0.01 eV)**

C9H15F3O

isomer: enthalpy above the lowest of these (eV)
- OCC[C@H]1CC[C@H](C(F)(F)F)CC1: 0.000
- OCC[C@H]1CC[C@@H](C(F)(F)F)CC1: 0.098

C12H21N

- C=C[C@@H](C[C@H](C=C)N(C)C)C(=C)C: 0.000
- C=C[C@H](C[C@H](C=C)C(=C)C)N(C)C: 0.018